**Computed conformers of CCO[C@H](C(=O)Nc1cscn1)N(C)C(=O)c1ccccc1 (gas phase, atoms numbered as in the SMILES, hydrogens last, ±0.1 kcal/mol)**

{"conformer": "1", "shape": "C1-C2-O3-C4 73°; C2-O3-C4-C5 -168°; O3-C4-C5-O6 -165°; C4-C5-N7-C8 177°; C5-N7-C8-C9 0°", "delta_e_kcal_per_mol": 0.00}
{"conformer": "2", "shape": "C1-C2-O3-C4 176°; C2-O3-C4-C5 -165°; O3-C4-C5-O6 -168°; C4-C5-N7-C8 178°; C5-N7-C8-C9 -1°", "delta_e_kcal_per_mol": 1.27}
{"conformer": "3", "shape": "C1-C2-O3-C4 178°; C2-O3-C4-C5 -171°; O3-C4-C5-O6 -180°; C4-C5-N7-C8 -173°; C5-N7-C8-C9 -7°", "delta_e_kcal_per_mol": 1.71}
{"conformer": "4", "shape": "C1-C2-O3-C4 -91°; C2-O3-C4-C5 -159°; O3-C4-C5-O6 179°; C4-C5-N7-C8 -174°; C5-N7-C8-C9 -7°", "delta_e_kcal_per_mol": 3.62}
{"conformer": "5", "shape": "C1-C2-O3-C4 -95°; C2-O3-C4-C5 96°; O3-C4-C5-O6 -179°; C4-C5-N7-C8 178°; C5-N7-C8-C9 -2°", "delta_e_kcal_per_mol": 7.38}